## Proton affinities, computed (isolated molecules, 298.15 K, ±0.02 eV)

### NCc1coc([N+](=O)[O-])n1

ion formed: atom | proton affinity (eV)
[NH3+]Cc1coc([N+](=O)[O-])n1: N | 9.167
NCc1coc([N+](=O)[O-])[nH+]1: N | 8.852

### CCc1ccc(C(N)=O)[nH]1

CCc1ccc(C(N)=[OH+])[nH]1: O | 9.362

### c1csc(-c2cnco2)c1

c1csc(-c2c[nH+]co2)c1: N | 9.314